## Calculated reaction enthalpies from bond strengths (gas phase, 298.15 K, bond dissociation enthalpies in kJ/mol, from a machine-learned potential, ±2 kJ/mol)

O=C(O)c1cncc(CO)c1 + C → CC(O)c1cncc(C(=O)O)c1 + [H][H]
Broken: C-H in O=C(O)c1cncc(CO)c1 347, C-H in C 438
Formed: C-C in CC(O)c1cncc(C(=O)O)c1 315, H-H in [H][H] 435
ΔH = 785 - 750 = 35 kJ/mol